Computed reaction enthalpies from bond strengths (gas phase, 298.15 K, bond dissociation enthalpies in kJ/mol, from a machine-learned potential, ±3 kJ/mol):

COc1cccc(C(=O)CNC(C)=O)c1 + bromine, BrBr -> CC(=O)NCC(=O)Br + COc1cccc(Br)c1
Broken: C-C in COc1cccc(C(=O)CNC(C)=O)c1 422.3, Br-Br in bromine, BrBr 192.5
Formed: C-Br in CC(=O)NCC(=O)Br 291.9, C-Br in COc1cccc(Br)c1 343.1
ΔH = 614.8 - 635.0 = -20.2 kJ/mol